**Bond lengths and angles of CP(C)/C=C/C=C\c1ccc(F)cc1, calculated (isolated molecules, atoms numbered as in the SMILES, hydrogens last)**

bond	length (Å)
C1-P2	1.840
P2-C3	1.840
P2-C4	1.812
C4=C5	1.345
C5-C6	1.452
C6=C7	1.347
C7-C8	1.469
C8:C9	1.399
C9:C10	1.388
C10:C11	1.383
C11-F12	1.343
C11:C13	1.382
C13:C14	1.389
C14:C8	1.399

angle	value (degrees)
C1-P2-C3	98.2
C1-P2-C4	99.0
C3-P2-C4	99.0
P2-C4-C5	122.2
C4-C5-C6	123.2
C5-C6-C7	126.7
C6-C7-C8	127.4
C7-C8-C9	119.1
C7-C8-C14	122.6
C9-C8-C14	118.3
C8-C9-C10	121.4
C9-C10-C11	118.4
C10-C11-F12	118.9
C10-C11-C13	122.2